Calculated geometry (isolated molecules, Å, at the energy minimum)

18
C5H6F3NO3
H -2.6112 1.7819 -0.9979
C 0.5630 0.9462 0.0848
H 1.1549 -1.1241 -0.0354
C -2.6372 -0.2537 -1.2279
H -0.6087 -0.8077 -1.5182
H -4.0952 1.1028 -1.6114
O -3.2278 -1.2640 -1.5511
N -3.1554 0.9898 -1.2809
H 0.8892 1.9403 0.3492
H -1.2040 -1.0182 0.1411
F 4.3364 -0.2255 1.9537
O 2.6848 0.1602 0.6242
F 3.0152 -1.8635 1.4902
C 3.0839 -0.5464 1.7005
O -0.7046 0.9227 -0.3829
C 1.3783 -0.0989 0.2089
C -1.2109 -0.3562 -0.7270
F 2.3491 -0.2857 2.7802

Structure: NC(=O)CO/C=C/OC(F)(F)F

46
C17H28O
C -0.8470 -3.0316 1.6983
H 1.1843 3.3657 -1.3125
H -1.9996 -1.5866 -0.1566
C -1.4676 -0.1521 1.2957
H -2.5024 -0.3713 3.1734
H -0.3149 -0.9127 -3.2723
C 1.8977 0.1234 -0.9218
H 2.1695 -0.4722 -1.7985
H -1.8760 -2.7480 3.5756
H 1.4464 3.3911 -3.0482
H 3.5817 3.0247 -1.7978
H -1.4204 2.0959 2.8852
O -3.6362 0.7386 0.7093
H 0.7031 1.0427 -3.2237
C 1.4702 2.7463 -2.1683
C -1.0598 -1.0880 0.1146
H -0.5431 2.0148 -2.4560
C 2.9122 1.2525 -0.7561
H -1.7110 -3.5318 1.2505
H -1.5274 0.1908 -1.4989
H 3.2001 1.6664 -2.8426
C -0.4489 1.6510 2.7036
H 0.4015 2.1256 3.1713
H 0.7828 -1.8023 1.0357
C -0.1440 -2.2056 0.6245
H -0.4520 -1.7450 3.3770
C -1.3190 -2.1532 2.8504
H 0.2737 1.3127 -0.2359
C 0.4633 1.6106 -2.3197
H 0.1413 -2.8519 -0.2054
H -1.9730 1.7977 0.3328
C 2.8776 2.2045 -1.9457
H 1.9476 -0.5457 -0.0631
C -0.3054 0.5634 1.9449
C -2.4380 0.8809 0.7399
C -2.1944 -1.0135 2.3468
C 0.4837 0.6788 -1.1037
H -1.2309 -2.1014 -2.3550
H 2.6797 1.8094 0.1575
C -0.6373 -0.3729 -1.1936
H 0.5119 -1.9747 -2.1411
H -0.1808 -3.8140 2.0647
H 3.9145 0.8398 -0.6297
H 0.6879 0.1557 1.8053
H -3.1033 -1.4097 1.8906
C -0.3981 -1.3990 -2.3017

Structure: C=C[C@]1(C=O)CCCC[C@@H]1[C@H](C)C1CCCCC1

23
C7H10O6
C 0.6709 -2.3389 -1.1296
O -1.1476 2.4439 1.5862
O -0.9201 0.4273 -1.6808
H -0.0612 2.4933 -0.6884
O 0.0297 -3.2712 -1.5575
H 1.9582 -0.9345 -2.1198
C -2.0754 2.1263 2.6345
H -0.1319 -2.2347 -3.2284
H 2.2810 -1.9379 0.2149
H -2.5008 3.0739 2.9410
H -1.5575 1.6482 3.4611
C -0.4903 1.3957 1.0917
C 1.2509 -2.2897 0.2466
C 0.4677 1.8521 0.0126
H -2.8458 1.4600 2.2572
H 1.1957 -3.2759 0.6962
C 0.2072 0.0863 -1.4716
C 0.8859 -1.1400 -2.0704
O 0.3814 -1.4196 -3.3288
H 0.6815 -1.5761 0.8442
H 1.2835 2.4045 0.4709
O -0.6195 0.2613 1.4672
O 1.0565 0.7457 -0.6492

Structure: COC(=O)COC(=O)[C@H](O)C(C)=O

36
C15H20O
C 0.4216 0.4126 -0.7993
H -0.6290 -0.6873 0.7129
H -4.8136 3.3262 0.4539
H -0.2590 0.1707 -1.6153
H 0.7500 1.4423 -0.9669
C -3.9820 1.3600 0.6859
C -1.5684 1.1897 0.5254
H -0.6222 -1.9420 -1.8035
C -0.3170 0.3475 0.5410
C 2.6069 -2.8295 -0.9259
O 3.7223 0.1643 0.1681
C -1.5111 2.5698 0.3171
H 0.7550 -2.0655 -2.9005
C 2.5561 -0.1316 0.3210
H 2.2221 -0.3051 -1.7521
C 1.6535 -0.5036 -0.8401
H 0.8470 -2.2543 0.1381
H 2.3872 -3.8953 -0.8705
C -2.8172 0.5990 0.7097
C -3.9118 2.7311 0.4754
C -2.6713 3.3338 0.2912
C 0.6345 0.7492 1.6708
H 3.3186 -2.5866 -0.1377
H -0.5546 3.0545 0.1701
H 1.6251 -1.1469 1.9393
H -4.9404 0.8810 0.8297
C 1.8966 -0.1192 1.6822
H 0.1250 0.6804 2.6324
H 0.2329 -3.4701 -1.9714
H 2.6228 0.2320 2.4120
H 3.0967 -2.6338 -1.8812
H -2.8772 -0.4698 0.8728
H 0.9220 1.7955 1.5381
H -2.6080 4.4004 0.1264
C 1.3248 -2.0106 -0.8146
C 0.3621 -2.3886 -1.9345

Structure: CC(C)[C@H]1C[C@H](c2ccccc2)CCC1=O